**Vibrations, computed (gas phase, harmonic)**

C#Cc1cc(CN)nc(S)n1, C7H7N3S

Harmonic vibrations (cm^-1): 57, 107, 116, 160, 170, 188, 239, 286, 328, 344, 401, 465, 489, 548, 569, 621, 657, 663, 671, 788, 849, 897, 900, 917, 960, 996, 1000, 1100, 1166, 1181, 1210, 1293, 1330, 1370, 1407, 1445, 1494, 1575, 1614, 1667, 2176, 2721, 3025, 3078, 3242, 3463, 3516, 3604
Zero-point energy: 81.6 kcal/mol
Entropy at 298.15 K (vibrations below 60 cm^-1 counted as 60): 429.5 J/(mol K)
Rotational constants (GHz): 0.994, 0.838, 0.458

C=C[C@H]1C[C@H](O[C@]2(Cl)C[C@H]2S(C)(=O)=O)c2nc(C(C)=O)oc21, C14H16ClNO5S

Harmonic vibrations (cm^-1): 22, 38, 43, 62, 65, 73, 93, 116, 135, 141, 146, 162, 179, 191, 207, 209, 243, 281, 296, 319, 335, 348, 352, 381, 391, 417, 460, 475, 519, 533, 542, 548, 567, 585, 615, 660, 684, 712, 723, 736, 774, 798, 821, 856, 909, 929, 949, 957, 960, 972, 976, 983, 988, 1002, 1005, 1016, 1048, 1048, 1061, 1086, 1113, 1116, 1140, 1169, 1176, 1199, 1222, 1248, 1249, 1276, 1286, 1309, 1324, 1340, 1351, 1354, 1373, 1379, 1393, 1410, 1438, 1455, 1465, 1470, 1474, 1478, 1479, 1483, 1546, 1664, 1696, 1767, 3045, 3048, 3060, 3070, 3092, 3117, 3139, 3144, 3152, 3153, 3167, 3170, 3185, 3220, 3244, 3259
Zero-point energy: 181.3 kcal/mol
Entropy at 298.15 K (vibrations below 60 cm^-1 counted as 60): 641.1 J/(mol K)
Rotational constants (GHz): 0.329, 0.196, 0.135

C=C[C@H]1C[C@H](O[C@]2(Cl)C[C@@H]2S(C)(=O)=O)c2nc(C(C)=O)oc21, C14H16ClNO5S

Harmonic vibrations (cm^-1): 31, 44, 49, 50, 61, 87, 92, 108, 118, 120, 133, 145, 168, 197, 202, 215, 229, 268, 275, 314, 325, 332, 351, 404, 418, 429, 451, 490, 512, 521, 550, 567, 595, 614, 622, 668, 695, 701, 711, 726, 750, 788, 825, 828, 886, 926, 949, 951, 954, 966, 974, 975, 983, 995, 1012, 1026, 1046, 1048, 1076, 1089, 1093, 1103, 1125, 1148, 1158, 1179, 1222, 1250, 1282, 1289, 1292, 1318, 1330, 1343, 1352, 1359, 1378, 1389, 1398, 1412, 1452, 1461, 1462, 1466, 1471, 1474, 1476, 1481, 1553, 1661, 1694, 1764, 3038, 3054, 3061, 3068, 3088, 3130, 3135, 3144, 3147, 3158, 3166, 3172, 3176, 3192, 3245, 3253
Zero-point energy: 181.1 kcal/mol
Entropy at 298.15 K (vibrations below 60 cm^-1 counted as 60): 644.4 J/(mol K)
Rotational constants (GHz): 0.299, 0.231, 0.199

C=C[C@H]1C[C@H](O[C@@]2(Cl)C[C@H]2S(C)(=O)=O)c2nc(C(C)=O)oc21, C14H16ClNO5S

Harmonic vibrations (cm^-1): 21, 24, 48, 51, 60, 72, 86, 108, 118, 126, 130, 138, 171, 194, 205, 215, 238, 255, 292, 306, 326, 334, 347, 369, 397, 428, 477, 494, 508, 527, 551, 576, 595, 615, 637, 644, 681, 706, 714, 732, 764, 798, 808, 864, 896, 919, 945, 952, 957, 974, 979, 985, 994, 1009, 1014, 1028, 1048, 1056, 1065, 1086, 1099, 1103, 1123, 1145, 1152, 1181, 1214, 1239, 1274, 1285, 1290, 1313, 1329, 1350, 1356, 1360, 1376, 1382, 1397, 1410, 1450, 1459, 1465, 1468, 1471, 1476, 1479, 1480, 1553, 1666, 1694, 1765, 3023, 3054, 3061, 3070, 3091, 3129, 3136, 3148, 3149, 3158, 3166, 3173, 3180, 3206, 3246, 3257
Zero-point energy: 181.1 kcal/mol
Entropy at 298.15 K (vibrations below 60 cm^-1 counted as 60): 648.5 J/(mol K)
Rotational constants (GHz): 0.308, 0.194, 0.150

C[C@H](CS)C(N)=O, C4H9NOS

Harmonic vibrations (cm^-1): 34, 94, 175, 228, 249, 264, 285, 307, 369, 462, 577, 604, 711, 772, 782, 814, 940, 982, 1058, 1089, 1116, 1154, 1230, 1280, 1299, 1346, 1408, 1437, 1461, 1502, 1513, 1630, 1763, 2703, 3042, 3050, 3072, 3121, 3127, 3135, 3602, 3741
Zero-point energy: 82.2 kcal/mol
Entropy at 298.15 K (vibrations below 60 cm^-1 counted as 60): 383.6 J/(mol K)
Rotational constants (GHz): 2.797, 1.578, 1.254

C#C[C@](O)(CN(C=C)[C@H]1C[C@@H]2CCOC[C@@H]2C1)[C@H]1CCCS1, C18H27NO2S

Harmonic vibrations (cm^-1): 21, 36, 40, 56, 76, 81, 89, 113, 131, 154, 168, 172, 194, 206, 242, 254, 272, 283, 307, 321, 331, 378, 403, 416, 422, 434, 457, 490, 509, 514, 514, 554, 569, 621, 644, 661, 672, 686, 697, 703, 707, 731, 772, 804, 807, 826, 853, 875, 879, 892, 902, 912, 923, 931, 961, 974, 988, 994, 1015, 1034, 1041, 1048, 1050, 1058, 1065, 1072, 1086, 1107, 1124, 1140, 1154, 1158, 1169, 1179, 1196, 1210, 1227, 1238, 1254, 1262, 1272, 1283, 1284, 1300, 1301, 1310, 1319, 1330, 1337, 1340, 1346, 1359, 1359, 1368, 1376, 1381, 1388, 1396, 1404, 1414, 1424, 1430, 1468, 1481, 1488, 1489, 1491, 1493, 1499, 1507, 1510, 1518, 1678, 2169, 2973, 2976, 3007, 3023, 3029, 3035, 3043, 3047, 3049, 3061, 3065, 3066, 3080, 3083, 3091, 3096, 3098, 3104, 3107, 3108, 3120, 3130, 3171, 3202, 3260, 3461, 3721
Zero-point energy: 267.6 kcal/mol
Entropy at 298.15 K (vibrations below 60 cm^-1 counted as 60): 637.0 J/(mol K)
Rotational constants (GHz): 0.465, 0.136, 0.124